Computed electron affinities of radicals (isolated molecules, 298.15 K, ±0.02 eV):

radical: anion; electron affinity (eV)
Cc1ccc(-c2ccccc2)cc1C([NH])=O: Cc1ccc(-c2ccccc2)cc1C([NH-])=O; 3.082
[CH2]C(=O)NN1CCC(Cl)CC1: [CH2-]C(=O)NN1CCC(Cl)CC1; 1.894
CC(=O)[N]N1CCC(Cl)CC1: CC(=O)[N-]N1CCC(Cl)CC1; 2.129
C=Cc1cccc(C[NH])n1: C=Cc1cccc(C[NH-])n1; 1.079